Computed proton affinities (isolated molecules, 298.15 K, from a machine-learned potential, ±0.4 kcal/mol):

CCCCOC

ion formed: atom, proton affinity (kcal/mol)
- CCCC[OH+]C: O, 196.6

CCCCS(C)=O

- CCCCS(C)=[OH+]: O, 215.2

CCCN

- CCC[NH3+]: N, 219.3

CCCNC(C)=O

- CCCNC(C)=[OH+]: O, 215.6